Computed enthalpies of isomers (gas phase, 298.15 K):

C9H15NO2 (±0.2 kcal/mol)

isomer: ΔH relative to the lowest isomer listed (kcal/mol)
CC(=O)[C@H]1CCCC[C@H]1C(N)=O: 2.5
CC(=O)[C@H]1CCCC[C@@H]1C(N)=O: 0.0

C14H15N5O3S (±1 kcal/mol)

Cc1oc([C@H](C)NO)c2cc(SCC(=O)c3c[nH]nn3)ncc12: 61.6
C=CN(C/C=N/O)c1oc(CSc2ncccn2)cc1C(N)=O: 46.1
COC(=O)n1cc(SC)nc1O[C@H](C#N)CCc1ncccn1: 1.1
O=C(N[C@]12CCC[C@H]1c1nnsc1O2)N(CO)c1ccccn1: 0.0

C12H13NO2 (±0.2 kcal/mol)

Nc1ccc([C@H]2C[C@H]2/C=C\C(=O)O)cc1: 1.4
Nc1ccc([C@H]2C[C@@H]2/C=C\C(=O)O)cc1: 1.0
Nc1ccc([C@H]2C[C@H]2/C=C/C(=O)O)cc1: 0.2
Nc1ccc([C@H]2C[C@@H]2/C=C/C(=O)O)cc1: 0.0

C15H24N5O2PS (±0.3 kcal/mol)

C[P@](CC#CS(=O)(=O)[C@]12CCCCCC[C@@H]1CNC2)n1ncnn1: 4.9
C[P@](CC#CS(=O)(=O)[C@@]12CCCCCC[C@H]1CNC2)n1ncnn1: 2.8
C[P@](CC#CS(=O)(=O)[C@@]12CCCCCC[C@@H]1CNC2)n1ncnn1: 0.8
C[P@](CC#CS(=O)(=O)[C@]12CCCCCC[C@H]1CNC2)n1ncnn1: 0.0